Calculated geometry and vibrations (gas phase, Å, at the energy minimum)

C=CCC=N, C4H7N:

12
C=CCC=N
C 0.564 -0.576 0.712
C -1.124 0.441 -0.776
H 2.509 -0.270 -0.040
H -0.515 1.244 1.073
H -0.091 -1.254 1.247
H 0.716 1.340 -0.201
C 1.830 -0.925 0.491
C -0.056 0.707 0.243
H -0.789 -0.029 -1.705
H -2.923 0.464 -1.341
N -2.342 0.726 -0.547
H 2.222 -1.868 0.843

Frequencies (harmonic, cm-1): 79, 94, 312, 389, 490, 639, 751, 918, 941, 962, 1020, 1029, 1110, 1122, 1227, 1292, 1306, 1326, 1418, 1457, 1477, 1683, 1702, 3040, 3043, 3105, 3144, 3158, 3238, 3462
Zero-point energy: 64.2 kcal/mol
Entropy at 298.15 K (vibrations below 60 cm^-1 counted as 60): 318.1 J/(mol K)
Rotational constants (GHz): 20.130, 2.439, 2.415

NC(=O)c1nsnc1N(N)/C(=N/O)O[C@@H]1C[C@@H]2CCNC[C@H]2C1, C12H19N7O3S:

42
NC(=O)c1nsnc1N(N)/C(=N/O)O[C@@H]1C[C@@H]2CCNC[C@H]2C1
N -0.441 -4.242 -2.396
O 2.412 2.179 -1.340
H 2.990 2.911 -1.563
C -0.432 -4.844 -1.064
S 0.483 5.261 3.302
H -2.089 -2.988 -2.193
C -0.470 -2.618 0.011
C -0.285 -0.196 0.198
H 0.510 -4.190 -2.741
H 1.137 -1.576 1.033
H 1.271 -3.860 -0.155
H -1.539 -2.765 0.216
N 2.045 2.504 -0.023
N 1.283 1.037 2.724
C -0.841 3.943 -0.036
N 0.919 3.689 3.240
O -1.084 2.815 -0.423
H 0.587 0.922 3.450
H 0.074 -5.807 -1.134
N -0.226 5.376 1.843
C 1.249 1.625 0.457
H 2.073 1.518 3.147
H -0.925 -2.494 -3.418
C 0.199 -3.978 0.033
C 0.521 3.216 2.077
C 0.053 -1.514 0.930
H -1.045 5.963 -0.278
O 0.947 0.489 -0.141
C -1.019 -2.896 -2.409
N 0.721 1.886 1.739
H -2.022 -0.667 -0.984
H -0.739 0.137 -1.899
C -0.940 -0.602 -1.126
C -0.372 -1.991 -1.377
H -0.901 0.486 0.774
H 0.692 -1.889 -1.627
H -1.713 4.972 -1.546
H 0.089 -4.469 1.003
H -1.472 -5.049 -0.793
N -1.166 5.066 -0.711
H -0.374 -1.551 1.931
C -0.161 4.191 1.270

Frequencies (harmonic, cm-1): 11, 19, 33, 45, 51, 69, 102, 115, 143, 152, 168, 177, 203, 214, 263, 266, 284, 302, 323, 326, 333, 338, 358, 370, 384, 417, 444, 460, 480, 497, 509, 517, 547, 580, 612, 613, 655, 668, 695, 711, 733, 771, 782, 803, 807, 835, 857, 864, 895, 908, 935, 942, 950, 967, 988, 995, 1014, 1030, 1048, 1081, 1092, 1104, 1126, 1130, 1146, 1152, 1176, 1185, 1210, 1220, 1228, 1259, 1276, 1307, 1316, 1325, 1329, 1341, 1349, 1359, 1360, 1371, 1376, 1389, 1393, 1400, 1408, 1411, 1419, 1480, 1481, 1485, 1488, 1490, 1496, 1502, 1543, 1618, 1688, 1732, 1760, 2972, 2992, 3014, 3015, 3022, 3036, 3060, 3064, 3082, 3088, 3109, 3125, 3147, 3446, 3508, 3553, 3600, 3741, 3845
Zero-point energy: 213.0 kcal/mol
Entropy at 298.15 K (vibrations below 60 cm^-1 counted as 60): 638.3 J/(mol K)
Rotational constants (GHz): 0.566, 0.118, 0.110

NC(=O)c1nsnc1N(N)/C(=N/O)O[C@H]1C[C@H]2CCNC[C@H]2C1, C12H19N7O3S:

42
NC(=O)c1nsnc1N(N)/C(=N/O)O[C@H]1C[C@H]2CCNC[C@H]2C1
H 2.207 0.198 1.137
H 2.009 -2.178 1.048
H -0.076 -2.517 0.150
H 0.760 3.595 2.288
H 4.060 -1.901 -0.327
H 2.507 0.274 -0.594
N -4.667 1.789 0.025
O -2.616 0.821 -0.041
H -1.050 -0.868 -1.352
S -3.139 3.930 3.479
H -0.438 2.535 -2.183
H 0.731 2.102 2.937
O -0.912 3.350 -1.958
H 1.449 -4.616 -0.123
N -1.601 3.571 3.065
C 0.601 -2.144 -0.624
N 3.143 -3.644 -0.997
N -3.905 3.131 2.287
H 3.670 -4.086 -0.258
H 1.198 -2.850 -2.582
C 0.433 0.170 -0.139
H -0.208 0.088 0.736
N -0.488 2.326 1.408
C 3.115 -2.198 -0.782
C -2.989 2.546 1.542
H 0.522 -0.594 -2.129
H -0.128 -3.754 -1.873
C -0.387 2.424 0.010
C -3.392 1.639 0.427
C 0.025 -0.846 -1.187
H -5.272 2.439 0.493
N 0.740 2.605 2.058
C 1.815 -4.266 -1.097
N -0.956 3.409 -0.570
H -5.019 1.183 -0.692
O 0.323 1.511 -0.657
C 0.816 -3.259 -1.643
C 1.937 -1.719 0.060
H 3.070 -1.693 -1.751
C -1.650 2.819 1.986
C 1.879 -0.185 0.174
H 1.882 -5.137 -1.750

Frequencies (harmonic, cm-1): 22, 29, 30, 47, 56, 75, 86, 101, 120, 151, 168, 196, 206, 215, 252, 253, 264, 268, 282, 320, 342, 355, 368, 388, 422, 429, 440, 473, 487, 513, 516, 546, 549, 560, 590, 613, 631, 659, 703, 714, 733, 737, 772, 807, 811, 854, 870, 873, 886, 913, 933, 950, 954, 989, 990, 1028, 1032, 1039, 1058, 1077, 1101, 1105, 1108, 1142, 1156, 1178, 1183, 1188, 1197, 1213, 1249, 1257, 1278, 1294, 1305, 1324, 1335, 1345, 1348, 1360, 1361, 1362, 1387, 1390, 1393, 1398, 1409, 1417, 1471, 1486, 1490, 1492, 1494, 1507, 1517, 1529, 1543, 1620, 1684, 1702, 1755, 2965, 3010, 3019, 3029, 3037, 3038, 3047, 3065, 3082, 3092, 3108, 3120, 3128, 3445, 3553, 3555, 3605, 3675, 3747
Zero-point energy: 213.2 kcal/mol
Entropy at 298.15 K (vibrations below 60 cm^-1 counted as 60): 641.8 J/(mol K)
Rotational constants (GHz): 0.499, 0.121, 0.116